# Bonds broken and formed, computed (gas phase, 298.15 K, bond dissociation enthalpies in kJ/mol, machine-learned potential, ±2 kJ/mol)

CC(C)CCS + Cl (hydrogen chloride) -> CC(C)C(Cl)CS + [H][H] (hydrogen): ΔH 53.6 kJ/mol
  broken: C-H in CC(C)CCS 410.0, Cl-H in Cl (hydrogen chloride) 431.1
  formed: C-Cl in CC(C)C(Cl)CS 352.1, H-H in [H][H] (hydrogen) 435.4

NN=CC(F)(F)F + C (methane) -> CN (methylamine) + N=CC(F)(F)F: ΔH -26.9 kJ/mol
  broken: N-N in NN=CC(F)(F)F 276.8, C-H in C (methane) 438.0
  formed: N-C in CN (methylamine) 352.4, N-H in N=CC(F)(F)F 389.3

N=C(N)Cc1cccs1 + OO (hydrogen peroxide) -> N=C(O)Cc1cccs1 + NO (hydroxylamine): ΔH -102.5 kJ/mol
  broken: C-N in N=C(N)Cc1cccs1 413.4, O-O in OO (hydrogen peroxide) 209.5
  formed: C-O in N=C(O)Cc1cccs1 459.5, N-O in NO (hydroxylamine) 265.9

CCC(C)Cl + Br (hydrogen bromide) -> CC(Cl)Br + CC (ethane): ΔH 36.9 kJ/mol
  broken: C-C in CCC(C)Cl 367.5, Br-H in Br (hydrogen bromide) 364.7
  formed: C-Br in CC(Cl)Br 272.5, C-H in CC (ethane) 422.8

C#CCC=CCC(N)=O + Cl (hydrogen chloride) -> NC(=O)Cl + C#CCC=CC: ΔH 18.0 kJ/mol
  broken: C-C in C#CCC=CCC(N)=O 306.6, Cl-H in Cl (hydrogen chloride) 431.1
  formed: C-Cl in NC(=O)Cl 353.2, C-H in C#CCC=CC 366.5

C=CC1CCN(SC)C1 + CCl (chloromethane) -> C=CC (propene) + CSN1CCC(Cl)C1: ΔH -15.7 kJ/mol
  broken: C-C in C=CC1CCN(SC)C1 406.7, C-Cl in CCl (chloromethane) 349.7
  formed: C-C in C=CC (propene) 423.0, C-Cl in CSN1CCC(Cl)C1 349.1